**Calculated electron affinities of radicals (isolated molecules, 298.15 K, ±0.02 eV)**

radical: anion; electron affinity (eV)
COC(=O)[CH]OC=O: COC(=O)[CH-]OC=O; 1.996
CS(=O)[CH]OC=O: CS(=O)[CH-]OC=O; 2.161
[CH2]S(=O)COC=O: [CH2-]S(=O)COC=O; 2.289
CS(=O)(=O)[CH]OC=O: CS(=O)(=O)[CH-]OC=O; 2.511
[CH2]S(=O)(=O)COC=O: [CH2-]S(=O)(=O)COC=O; 2.674